## Vibrations (computed, gas phase, harmonic)

### O=CCC(=O)COC(F)(F)F, C5H5F3O3

Frequencies (harmonic, cm-1): 23, 42, 82, 103, 120, 150, 185, 244, 373, 435, 442, 492, 507, 625, 633, 683, 701, 756, 812, 904, 937, 1007, 1049, 1106, 1187, 1206, 1256, 1267, 1291, 1314, 1339, 1405, 1417, 1444, 1486, 1776, 1794, 2961, 3058, 3072, 3113, 3140
Zero-point energy: 275 kJ/mol
Entropy at 298.15 K (vibrations below 60 cm^-1 counted as 60): 436.9 J/(mol K)
Rotational constants (GHz): 1.797, 0.707, 0.606

### CS/C=C/C(=O)CC(C)C, C8H14OS

Frequencies (harmonic, cm-1): 26, 36, 75, 91, 122, 146, 171, 211, 229, 233, 259, 286, 344, 368, 419, 460, 552, 690, 743, 795, 837, 861, 904, 928, 935, 970, 980, 984, 990, 1008, 1087, 1123, 1177, 1207, 1247, 1256, 1308, 1336, 1362, 1371, 1405, 1408, 1421, 1453, 1480, 1491, 1495, 1501, 1512, 1520, 1615, 1738, 3008, 3024, 3027, 3043, 3058, 3059, 3095, 3103, 3109, 3129, 3154, 3157, 3161, 3176
Zero-point energy: 535 kJ/mol
Entropy at 298.15 K (vibrations below 60 cm^-1 counted as 60): 471.8 J/(mol K)
Rotational constants (GHz): 3.720, 0.360, 0.345

### CS/C=C\C(=O)CC(C)C, C8H14OS

Frequencies (harmonic, cm-1): 47, 55, 71, 90, 123, 158, 182, 222, 228, 262, 298, 336, 350, 390, 434, 556, 564, 667, 734, 743, 766, 846, 864, 915, 934, 970, 979, 979, 991, 1003, 1126, 1132, 1184, 1207, 1250, 1263, 1330, 1356, 1370, 1385, 1404, 1414, 1422, 1454, 1480, 1490, 1495, 1500, 1511, 1521, 1610, 1718, 3006, 3024, 3027, 3042, 3055, 3058, 3095, 3102, 3109, 3132, 3150, 3152, 3157, 3184
Zero-point energy: 536 kJ/mol
Entropy at 298.15 K (vibrations below 60 cm^-1 counted as 60): 466.4 J/(mol K)
Rotational constants (GHz): 1.775, 0.586, 0.470

### O=C[C@H]1CC[C@H](O)C[C@H]1CO, C8H14O3

Frequencies (harmonic, cm-1): 68, 86, 113, 154, 194, 206, 221, 251, 272, 337, 350, 384, 418, 450, 505, 546, 690, 739, 756, 845, 852, 898, 928, 947, 997, 1014, 1039, 1061, 1065, 1089, 1118, 1137, 1146, 1172, 1210, 1235, 1258, 1266, 1276, 1306, 1326, 1365, 1374, 1390, 1395, 1398, 1424, 1430, 1443, 1457, 1482, 1492, 1498, 1532, 1772, 2894, 3007, 3010, 3022, 3035, 3039, 3044, 3051, 3078, 3088, 3093, 3103, 3840, 3864
Zero-point energy: 571 kJ/mol
Entropy at 298.15 K (vibrations below 60 cm^-1 counted as 60): 433.2 J/(mol K)
Rotational constants (GHz): 1.549, 0.904, 0.737